Geometry, computed (gas phase, Å, at the energy minimum):

22
C9H9N3S
N -2.333 -0.966 -2.616
C 2.419 0.252 1.652
C 4.029 -1.240 0.141
H -4.121 -1.245 -1.638
H 4.673 -1.836 -0.457
C -1.459 0.327 -0.274
C 3.311 -0.560 0.828
C -0.627 0.215 -1.387
N 1.112 0.319 1.020
C 0.121 1.070 1.530
C -3.127 -0.827 -1.549
N -1.096 0.990 0.902
H 2.337 -0.167 2.656
H -3.431 -0.139 0.462
C -2.746 -0.204 -0.372
H 0.356 0.661 -1.408
C -1.111 -0.443 -2.512
S 0.302 2.042 2.865
H -1.833 1.421 1.437
H 2.808 1.263 1.761
H -0.477 -0.539 -3.384
H 0.894 -0.394 0.344

Structure: C#CCNC(=S)Nc1ccncc1

43
C17H22N4
C -0.297 2.906 -0.143
H -4.075 -0.554 -1.874
H 1.422 -4.776 2.768
C 1.028 -3.111 1.452
H -1.930 2.466 -2.434
H -0.667 3.885 -0.445
N 4.359 0.033 3.276
C 1.338 -1.824 1.082
C -1.465 1.967 0.223
H 1.354 -0.790 -0.780
H 0.680 2.888 -2.122
N 3.757 0.733 2.263
C 2.686 -3.123 3.216
C 2.801 0.166 1.571
N 4.013 -1.169 3.566
H -0.006 -1.882 -0.558
H -1.584 1.848 1.301
H 3.220 -3.592 4.030
H -2.111 -0.426 -3.390
C 1.697 -3.762 2.515
H -0.949 1.763 -3.701
C 3.020 -1.800 2.859
H -2.847 -0.411 0.318
H 0.254 -3.643 0.913
H -0.576 -0.249 1.323
C -1.122 0.624 -0.431
H -3.812 1.103 -1.372
H 2.342 0.773 0.802
C 2.356 -1.154 1.811
C -3.301 0.198 -1.711
C -1.472 1.531 -2.771
H -1.976 -1.284 -0.930
H 0.118 0.238 -2.185
C -0.445 1.062 -1.740
N -0.115 0.012 0.458
C 0.621 -1.140 -0.049
H 1.419 1.824 -0.939
C -2.332 -0.291 -0.639
C -2.562 0.496 -3.009
C 0.465 2.210 -1.296
H -3.259 0.847 -3.772
H 0.360 3.062 0.709
H -2.409 2.346 -0.165

Structure: c1cc(CN[C@]23CCCC[C@H]2CCC3)c2cnnnc2c1